Tautomers, computed (isolated molecules, 298.15 K, from a machine-learned potential, ±3 kJ/mol)

tautomer A	tautomer B	ΔH (A to B) (kJ/mol)	ΔG (A to B) (kJ/mol)
CC(=O)CC=Cc1cccc(C(C)=O)c1	C=C(O)CC=Cc1cccc(C(=C)O)c1	100	105
CC(=O)CC=Cc1cccc(C(C)=O)c1	C=C(O)CC=Cc1cccc(C(C)=O)c1	48	51
CC(=O)CC=Cc1cccc(C(C)=O)c1	C=C(O)c1cccc(C=CC=C(C)O)c1	73	76
CC(=O)CC=Cc1cccc(C(C)=O)c1	C=C(O)c1cccc(CC=CC(C)=O)c1	54	57